Calculated positions (Å) and forces (eV/Å, ±0.009), distorted molecules. Atoms in the order of the SMILES, hydrogens last

# C=C(C)C(=C)CO/C=C/c1ccc([N+](=O)[O-])cc1

Energy above the relaxed shape: 0.628 eV

{"atoms": ["C", "C", "C", "C", "C", "C", "O", "C", "C", "C", "C", "C", "C", "N", "O", "O", "C", "C", "H", "H", "H", "H", "H", "H", "H", "H", "H", "H", "H", "H", "H", "H", "H"],
 "positions": [[-0.809, -2.061, -3.655], [0.379, -1.501, -4.022], [0.898, -1.854, -5.382], [1.176, -0.728, -3.121], [2.333, -0.139, -3.516], [0.59, -0.426, -1.765], [1.434, 0.414, -1.028], [1.0, 0.704, 0.266], [-0.139, 0.297, 0.843], [-0.486, 0.716, 2.201], [0.052, 1.815, 2.873], [-0.342, 2.178, 4.147], [-1.252, 1.364, 4.839], [-1.623, 1.731, 6.149], [-2.445, 1.018, 6.743], [-1.1, 2.691, 6.693], [-1.765, 0.222, 4.207], [-1.431, -0.034, 2.895], [-1.381, -2.736, -4.344], [-1.254, -1.923, -2.671], [0.202, -2.439, -5.962], [1.051, -0.858, -5.97], [1.857, -2.256, -5.3], [2.734, -0.319, -4.458], [2.877, 0.46, -2.806], [-0.437, -0.027, -1.846], [0.467, -1.392, -1.212], [1.742, 1.365, 0.74], [-0.788, -0.403, 0.392], [0.798, 2.457, 2.328], [0.115, 3.012, 4.645], [-2.521, -0.275, 4.746], [-1.846, -0.908, 2.419]],
 "forces": [[-0.078, -0.28, -0.383], [-1.832, -2.06, -0.437], [-0.703, 3.435, -0.922], [0.824, 1.798, 0.174], [-1.135, -0.377, 1.89], [-0.489, -1.428, 0.3], [-0.422, 0.512, 1.585], [0.901, 0.195, -1.543], [0.971, 0.797, 0.655], [-0.193, -0.105, 0.257], [1.058, 1.145, -1.086], [0.058, -0.682, 0.365], [1.015, -0.024, -2.277], [-0.935, -0.569, 2.297], [0.162, 0.085, -0.641], [0.301, 0.39, -0.459], [-0.018, 1.711, 0.447], [0.023, -0.724, 0.145], [0.708, 0.859, 0.659], [0.124, 0.027, -0.24], [0.023, -0.345, 0.079], [-0.254, -1.588, 0.799], [1.422, -1.053, -0.1], [0.599, -0.179, -1.402], [0.119, 0.109, -0.084], [0.449, 0.225, -0.088], [0.135, 0.52, -0.302], [-0.589, -0.455, -0.218], [-0.537, -0.505, -0.516], [-0.883, -0.656, 0.768], [-0.076, 0.25, 0.053], [-0.579, -0.965, 0.307], [-0.167, -0.063, -0.083]]}

# CC[C@H](OC(C)=O)[Si](C)(C)C

Energy above the relaxed shape: 0.680 eV

{"atoms": ["C", "C", "C", "O", "C", "C", "O", "Si", "C", "C", "C", "H", "H", "H", "H", "H", "H", "H", "H", "H", "H", "H", "H", "H", "H", "H", "H", "H", "H"],
 "positions": [[0.719, -2.018, -2.237], [0.54, -0.565, -1.814], [0.417, -0.393, -0.32], [-0.729, -1.102, 0.158], [-0.619, -1.843, 1.222], [-1.886, -2.504, 1.613], [0.43, -1.91, 1.906], [0.281, 1.452, 0.269], [0.068, 1.498, 2.068], [-1.209, 2.174, -0.614], [1.843, 2.33, -0.209], [1.7, -2.449, -1.786], [-0.055, -2.664, -1.864], [0.812, -2.143, -3.303], [-0.373, -0.225, -2.307], [1.344, 0.032, -2.207], [1.315, -0.788, 0.184], [-1.792, -3.021, 2.535], [-2.161, -3.185, 0.794], [-2.686, -1.781, 1.701], [0.833, 1.008, 2.646], [-0.032, 2.491, 2.474], [-0.932, 0.947, 2.368], [-0.993, 2.227, -1.73], [-1.36, 3.208, -0.282], [-2.048, 1.629, -0.47], [1.97, 2.363, -1.267], [1.888, 3.401, 0.148], [2.724, 1.897, 0.272]],
 "forces": [[2.461, -0.701, 1.17], [-1.012, -0.854, -0.392], [1.266, 1.272, 0.64], [-0.778, 0.179, -1.328], [2.954, -0.068, 3.153], [-0.512, -0.207, -1.202], [-2.218, -0.092, -1.552], [-0.207, -0.563, -1.147], [-2.463, -1.291, 1.511], [3.321, 2.105, -1.571], [0.372, 1.299, 1.201], [-1.477, 0.739, -0.682], [-0.523, -0.113, 0.07], [-0.137, 0.07, -0.386], [-0.052, 0.293, 0.106], [0.426, 0.312, 0.039], [-0.326, -0.15, -0.209], [0.271, -0.472, 0.585], [-0.07, 0.064, 0.39], [-0.1, 0.244, -0.084], [0.443, -0.321, 0.039], [-0.067, 0.548, -0.015], [1.81, 0.988, -0.601], [-0.282, -0.095, 1.264], [-0.128, -0.169, -0.053], [-2.751, -1.72, 0.491], [0.277, -0.068, -0.843], [-0.421, -0.946, -0.351], [-0.076, -0.286, -0.247]]}

# O=C(/C=C/OC(F)(F)F)Cc1ccc(Cl)cc1

Energy above the relaxed shape: 0.494 eV

{"atoms": ["O", "C", "C", "C", "O", "C", "F", "F", "F", "C", "C", "C", "C", "C", "Cl", "C", "C", "H", "H", "H", "H", "H", "H", "H", "H"],
 "positions": [[-0.422, -2.612, -0.182], [-0.202, -1.547, -0.653], [-1.159, -0.496, -0.74], [-2.414, -0.766, -0.328], [-3.432, 0.202, -0.384], [-4.639, -0.149, 0.052], [-4.624, -0.481, 1.361], [-5.476, 0.853, -0.146], [-5.108, -1.216, -0.584], [1.158, -1.19, -1.204], [1.79, -0.115, -0.34], [2.125, 1.128, -0.809], [2.655, 2.098, 0.016], [2.884, 1.808, 1.327], [3.551, 3.051, 2.315], [2.633, 0.597, 1.839], [2.084, -0.353, 0.985], [-1.012, 0.445, -1.169], [-2.706, -1.722, 0.124], [1.757, -2.095, -1.182], [1.082, -0.801, -2.184], [1.914, 1.279, -1.886], [2.876, 3.06, -0.461], [2.793, 0.405, 2.89], [1.822, -1.327, 1.431]],
 "forces": [[-0.557, -2.357, 1.123], [1.926, 1.197, -1.187], [-3.491, 0.114, 0.676], [-0.525, 0.112, 0.505], [1.765, -0.031, -0.489], [-0.648, -0.708, 0.702], [-0.06, 0.414, -0.465], [0.323, -0.099, 0.222], [-0.128, -0.2, -0.218], [0.597, -0.023, 1.357], [0.144, -0.785, 0.371], [-0.598, 0.138, -1.831], [-0.093, 0.885, -2.028], [0.871, 2.169, 0.058], [0.14, 0.254, 0.345], [-0.665, -1.766, 0.569], [-0.486, -1.577, 1.459], [0.737, 1.186, -0.546], [0.183, 0.452, -0.295], [0.107, -0.048, -0.162], [-0.168, 0.216, -1.195], [0.344, 0.469, 0.779], [0.043, -0.281, 0.677], [0.053, -0.166, -0.09], [0.187, 0.435, -0.336]]}

# CC(=O)[C@H]1CC[C@H](c2ccc(F)cc2)C1

Energy above the relaxed shape: 2.177 eV

{"atoms": ["C", "C", "O", "C", "C", "C", "C", "C", "C", "C", "C", "F", "C", "C", "C", "H", "H", "H", "H", "H", "H", "H", "H", "H", "H", "H", "H", "H", "H", "H"],
 "positions": [[-0.286, -2.223, 3.854], [-0.39, -1.973, 2.35], [-0.202, -2.82, 1.519], [-0.522, -0.492, 1.987], [0.695, 0.255, 2.128], [1.002, 0.915, 0.771], [0.245, -0.031, -0.213], [0.176, 0.503, -1.551], [-0.539, 1.59, -1.912], [-0.716, 2.149, -3.107], [-0.079, 1.559, -4.21], [-0.269, 2.038, -5.432], [0.679, 0.296, -4.024], [0.703, -0.143, -2.685], [-0.945, -0.313, 0.447], [0.32, -1.551, 4.289], [-1.369, -2.105, 4.204], [-0.047, -3.215, 4.081], [-1.366, -0.096, 2.614], [0.761, 0.977, 2.917], [1.529, -0.415, 2.352], [0.479, 1.866, 0.776], [2.044, 1.076, 0.565], [0.889, -0.947, -0.308], [-0.997, 2.268, -1.024], [-1.194, 3.113, -3.404], [1.031, -0.233, -4.805], [1.354, -0.998, -2.537], [-1.418, -1.275, 0.068], [-1.616, 0.531, 0.347]],
 "forces": [[-4.63, -1.228, -2.113], [1.392, 0.813, 0.729], [-0.323, -0.562, -0.3], [-4.831, -1.085, -1.073], [3.852, 0.905, 0.077], [-1.265, -0.392, 0.241], [5.96, -0.038, -0.671], [0.027, -0.766, -3.532], [-2.36, 3.723, 5.626], [0.681, 1.449, -4.867], [0.959, -3.363, 1.208], [0.106, 0.31, -0.299], [-3.642, 4.742, 3.373], [1.675, -0.716, -0.564], [-3.709, -2.647, 2.68], [1.984, 2.416, 1.667], [1.418, 0.195, -0.066], [0.682, -1.397, 0.133], [0.733, -0.213, -0.399], [-0.43, 0.431, 0.498], [0.119, -0.197, -0.031], [0.047, 0.392, -0.265], [0.392, -0.028, -0.131], [-0.557, 0.502, 0.339], [0.857, -1.753, -1.852], [0.056, -0.924, 1.075], [1.324, -1.561, -2.313], [-0.274, -0.341, 0.235], [0.231, 1.323, 0.473], [-0.479, 0.007, 0.128]]}

# O=C(C/C=C\CCl)OO

Energy above the relaxed shape: 0.352 eV

{"atoms": ["O", "C", "C", "C", "C", "C", "Cl", "O", "O", "H", "H", "H", "H", "H", "H", "H"],
 "positions": [[-1.291, 0.131, 1.33], [-0.597, 1.034, 0.933], [0.081, 1.117, -0.408], [1.215, 0.127, -0.489], [0.996, -1.104, -0.788], [-0.199, -1.856, -1.085], [-0.194, -2.468, -2.774], [-0.317, 2.113, 1.683], [-0.94, 2.004, 2.974], [0.447, 2.128, -0.564], [-0.679, 0.904, -1.158], [2.2, 0.512, -0.263], [1.974, -1.782, -0.835], [-1.064, -1.213, -0.977], [-0.332, -2.726, -0.449], [-1.39, 1.139, 2.874]],
 "forces": [[-0.021, -0.048, 0.019], [0.05, 0.099, -0.052], [-0.037, 0.376, 0.103], [-0.565, 2.869, 0.574], [4.307, -4.579, -0.565], [-1.523, 0.134, -0.164], [0.087, 0.047, 0.067], [-0.003, -0.015, -0.002], [-0.009, -0.009, 0.013], [-0.044, 0.039, 0.003], [0.027, 0.004, 0.012], [0.0, -0.2, -0.05], [-2.058, 1.393, 0.089], [-0.343, -0.186, -0.078], [0.132, 0.064, 0.023], [-0.001, 0.01, 0.008]]}

# CC(C)(C)/C(O)=C\C(=O)CCCl

Energy above the relaxed shape: 2.409 eV

{"atoms": ["C", "C", "C", "C", "C", "O", "C", "C", "O", "C", "C", "Cl", "H", "H", "H", "H", "H", "H", "H", "H", "H", "H", "H", "H", "H", "H", "H"],
 "positions": [[-0.882, -1.893, -0.809], [0.446, -1.238, -1.183], [1.395, -1.681, -0.069], [0.9, -1.802, -2.46], [0.388, 0.241, -1.178], [0.718, 0.729, -2.436], [-0.032, 1.235, -0.369], [-0.396, 0.944, 1.038], [-0.485, -0.058, 1.7], [-0.678, 2.165, 1.761], [-1.154, 2.02, 3.239], [-1.492, 3.648, 4.073], [-0.875, -2.873, -0.801], [-1.648, -1.509, -1.639], [-1.308, -1.37, 0.097], [1.485, -2.734, 0.017], [2.466, -1.165, -0.397], [1.103, -1.262, 0.839], [1.928, -1.397, -2.77], [1.054, -2.915, -2.33], [0.266, -1.594, -3.365], [0.644, 1.722, -2.488], [0.007, 2.246, -0.697], [0.226, 2.996, 1.764], [-1.551, 2.893, 1.285], [-2.104, 1.411, 3.223], [-0.415, 1.502, 3.822]],
 "forces": [[-3.238, 7.93, -1.499], [-0.39, -1.337, 2.277], [3.604, 2.379, -2.346], [2.237, -0.828, -2.814], [-0.51, 2.555, -2.931], [0.276, 0.621, -0.26], [0.022, -3.107, 2.203], [0.0, 2.002, -0.605], [0.181, -2.049, -0.308], [-1.173, 7.194, 1.595], [-0.943, -0.432, -0.928], [0.31, -1.341, -0.92], [0.233, -4.791, 0.287], [1.289, -1.178, 1.407], [0.643, -1.264, -0.621], [0.149, -0.903, -0.169], [-2.243, -1.628, 1.157], [-0.358, 0.527, 1.474], [-1.313, -0.551, 0.574], [-0.399, 1.142, -0.26], [0.259, -0.325, 1.125], [0.056, -1.691, 0.405], [-0.082, 0.518, 0.016], [-1.806, -2.279, -0.172], [2.036, -2.043, 0.562], [0.989, 0.895, 0.347], [0.174, -0.014, 0.401]]}

# C=C/C=C/C(=O)c1ccncc1

Energy above the relaxed shape: 0.571 eV

{"atoms": ["C", "C", "C", "C", "C", "O", "C", "C", "C", "N", "C", "C", "H", "H", "H", "H", "H", "H", "H", "H", "H"],
 "positions": [[4.464, 1.274, 0.835], [3.347, 1.05, 0.131], [2.131, 0.556, 0.741], [0.993, 0.315, 0.067], [-0.199, -0.191, 0.779], [-0.182, -0.392, 1.981], [-1.443, -0.482, 0.142], [-2.565, -0.945, 0.699], [-3.734, -1.204, 0.001], [-3.871, -1.017, -1.316], [-2.807, -0.555, -1.973], [-1.588, -0.266, -1.366], [4.491, 1.09, 1.901], [5.364, 1.642, 0.366], [3.331, 1.238, -0.936], [2.138, 0.37, 1.809], [0.951, 0.49, -0.998], [-2.495, -1.11, 1.764], [-4.606, -1.58, 0.519], [-2.93, -0.407, -3.037], [-0.777, 0.105, -1.974]],
 "forces": [[-0.003, -0.001, 0.024], [-0.03, -0.008, -0.019], [-0.047, -0.017, 0.055], [-0.096, -0.001, -0.198], [0.846, 0.017, 1.536], [0.654, 0.067, 0.816], [-0.429, 1.184, -7.625], [-0.741, -0.663, 2.388], [-0.314, 0.059, -0.889], [-0.403, -0.257, 0.712], [0.982, 0.275, 0.24], [-0.118, -0.498, 2.683], [0.01, 0.004, -0.017], [-0.007, -0.002, 0.0], [0.001, -0.002, -0.005], [-0.001, -0.005, 0.003], [0.001, -0.003, 0.015], [-0.389, -0.159, 0.189], [0.05, 0.012, 0.02], [0.014, 0.005, -0.012], [0.02, -0.009, 0.084]]}